## Bond dissociation enthalpies of CSC(O)=CC(=O)CC1CC1 (computed, isolated molecules, 298.15 K, some bonds left out, from a machine-learned potential, ±2 kJ/mol)

bond: radicals formed; bond dissociation enthalpy (kJ/mol)
C-S: methyl radical ([CH3]) + O=C(C=C(O)[S])CC1CC1; 302.9
C-O: CS[C]=CC(=O)CC1CC1 + hydroxyl radical ([OH]); 482.6
C-C: [CH]=C(O)SC + O=[C]CC1CC1; 462.5
C-C: CSC(O)=C[C]=O + [CH2]C1CC1; 360.4
C-H: [CH2]SC(O)=CC(=O)CC1CC1 + hydrogen atom ([H]); 398.1
O-H: CSC([O])=CC(=O)CC1CC1 + hydrogen atom ([H]); 387.5
C-H: CSC(O)=[C]C(=O)CC1CC1 + hydrogen atom ([H]); 492.6
C-H: CSC(O)=CC(=O)[CH]C1CC1 + hydrogen atom ([H]); 362.8
C-H: CSC(O)=CC(=O)C[C]1CC1 + hydrogen atom ([H]); 443.5
C-H: CSC(O)=CC(=O)CC1[CH]C1 + hydrogen atom ([H]); 454.9